Conformers, calculated (isolated molecules, atoms numbered as in the SMILES, hydrogens last, from a machine-learned potential, ±0.1 kcal/mol)

NS(=O)(=O)[C@H]1CCC[C@@H]1OC(=O)c1ccccc1:

conformer	shape	energy above the lowest (kcal/mol)
1	H19-N1-S2-O3 26°; N1-S2-C5-C6 -69°; C8-C9-O10-C11 146°; C9-O10-C11-O12 -2°; O10-C11-C13-C14 -178°; hydrogen bond N1-H···O12 2.12 Å	0.00
2	H19-N1-S2-O3 6°; N1-S2-C5-C6 178°; C8-C9-O10-C11 83°; C9-O10-C11-O12 0°; O10-C11-C13-C14 -2°	0.87
3	H19-N1-S2-O3 6°; N1-S2-C5-C6 -173°; C8-C9-O10-C11 84°; C9-O10-C11-O12 -2°; O10-C11-C13-C14 -3°	1.22
4	H19-N1-S2-O3 4°; N1-S2-C5-C6 -65°; C8-C9-O10-C11 82°; C9-O10-C11-O12 -1°; O10-C11-C13-C14 180°	1.33
5	H19-N1-S2-O3 0°; N1-S2-C5-C6 67°; C8-C9-O10-C11 80°; C9-O10-C11-O12 -1°; O10-C11-C13-C14 179°	1.96

C#C[C@H](CC(C)=O)N=O:

conformer	shape	energy above the lowest (kcal/mol)
1	C2-C3-C4-C5 171°; C3-C4-C5-C6 154°; C2-C3-N8-O9 129°	0.00
2	C2-C3-C4-C5 176°; C3-C4-C5-C6 170°; C2-C3-N8-O9 -95°	1.28
3	C2-C3-C4-C5 77°; C3-C4-C5-C6 -159°; C2-C3-N8-O9 133°	1.72
4	C2-C3-C4-C5 70°; C3-C4-C5-C6 -164°; C2-C3-N8-O9 -130°	2.08
5	C2-C3-C4-C5 177°; C3-C4-C5-C6 -47°; C2-C3-N8-O9 -127°	3.59

N[C@H]1CCC[C@H](/N=N/c2cncnn2)C1:

conformer	shape	energy above the lowest (kcal/mol)
1	H16-N1-C2-C3 63°; C5-C6-N7-N8 126°; N7-N8-C9-C10 30°; N1 on C2 axial; N7 on C6 equatorial	0.00
2	H16-N1-C2-C3 62°; C5-C6-N7-N8 121°; N7-N8-C9-C10 138°; N1 on C2 axial; N7 on C6 equatorial	1.15
3	H16-N1-C2-C3 178°; C5-C6-N7-N8 130°; N7-N8-C9-C10 -8°; N1 on C2 axial; N7 on C6 equatorial	1.27
4	H16-N1-C2-C3 177°; C5-C6-N7-N8 -62°; N7-N8-C9-C10 -28°; N1 on C2 axial; N7 on C6 equatorial	1.47
5	H16-N1-C2-C3 61°; C5-C6-N7-N8 120°; N7-N8-C9-C10 -139°; N1 on C2 axial; N7 on C6 equatorial	2.26